Computed conformers (isolated molecules, atoms numbered as in the SMILES, hydrogens last, from a machine-learned potential, ±0.4 kJ/mol):

COCNS(=O)(=O)Cc1ccccc1:

{"conformer": "1", "shape": "C1-O2-C3-N4 175°; O2-C3-N4-S5 -75°; C3-N4-S5-O6 -36°; N4-S5-C8-C9 61°; S5-C8-C9-C10 80°", "energy_above_the_lowest_kj_per_mol": 0.0}
{"conformer": "2", "shape": "C1-O2-C3-N4 -72°; O2-C3-N4-S5 106°; C3-N4-S5-O6 -18°; N4-S5-C8-C9 -56°; S5-C8-C9-C10 98°", "energy_above_the_lowest_kj_per_mol": 1.4}
{"conformer": "3", "shape": "C1-O2-C3-N4 -179°; O2-C3-N4-S5 77°; C3-N4-S5-O6 172°; N4-S5-C8-C9 178°; S5-C8-C9-C10 89°", "energy_above_the_lowest_kj_per_mol": 8.8}
{"conformer": "4", "shape": "C1-O2-C3-N4 71°; O2-C3-N4-S5 -166°; C3-N4-S5-O6 -141°; N4-S5-C8-C9 -53°; S5-C8-C9-C10 115°", "energy_above_the_lowest_kj_per_mol": 9.2}

OCCc1cccc(/C=N\c2ncco2)c1:

{"conformer": "1", "shape": "H17-O1-C2-C3 77°; O1-C2-C3-C4 -53°; C2-C3-C4-C5 135°; C7-C8-C9-N10 -151°; C9-N10-C11-N12 36°; hydrogen bond O1-H···N12 2.21 Å", "energy_above_the_lowest_kj_per_mol": 0.0}
{"conformer": "2", "shape": "H17-O1-C2-C3 -60°; O1-C2-C3-C4 59°; C2-C3-C4-C5 -114°; C7-C8-C9-N10 152°; C9-N10-C11-N12 124°", "energy_above_the_lowest_kj_per_mol": 4.8}
{"conformer": "3", "shape": "H17-O1-C2-C3 58°; O1-C2-C3-C4 -70°; C2-C3-C4-C5 -87°; C7-C8-C9-N10 145°; C9-N10-C11-N12 120°", "energy_above_the_lowest_kj_per_mol": 6.0}
{"conformer": "4", "shape": "H17-O1-C2-C3 62°; O1-C2-C3-C4 -62°; C2-C3-C4-C5 93°; C7-C8-C9-N10 155°; C9-N10-C11-N12 -68°", "energy_above_the_lowest_kj_per_mol": 6.9}
{"conformer": "5", "shape": "H17-O1-C2-C3 61°; O1-C2-C3-C4 -63°; C2-C3-C4-C5 94°; C7-C8-C9-N10 29°; C9-N10-C11-N12 61°", "energy_above_the_lowest_kj_per_mol": 8.2}

CO[C@@H]1CCN(N)C1:

{"conformer": "1", "shape": "C1-O2-C3-C4 -77°; C5-N6-N7-H17 163°", "energy_above_the_lowest_kj_per_mol": 0.0}
{"conformer": "2", "shape": "C1-O2-C3-C4 -176°; C5-N6-N7-H17 -37°", "energy_above_the_lowest_kj_per_mol": 0.1}
{"conformer": "3", "shape": "C1-O2-C3-C4 -175°; C5-N6-N7-H17 -82°", "energy_above_the_lowest_kj_per_mol": 0.7}
{"conformer": "4", "shape": "C1-O2-C3-C4 -71°; C5-N6-N7-H17 82°", "energy_above_the_lowest_kj_per_mol": 2.1}
{"conformer": "5", "shape": "C1-O2-C3-C4 -167°; C5-N6-N7-H17 81°", "energy_above_the_lowest_kj_per_mol": 2.4}